Enthalpies of isomers (computed, isolated molecules, 298.15 K)

C13H13F2N (±0.3 kcal/mol):

isomer,enthalpy above the lowest of these (kcal/mol)
N#Cc1ccc([C@@H]2CC[C@H](C(F)F)C2)cc1,0.0
N#Cc1ccc([C@@H]2CC[C@@H](C(F)F)C2)cc1,0.5

C14H23N3O (±0.3 kcal/mol):

isomer,enthalpy above the lowest of these (kcal/mol)
c1cnn(CCC[C@@H]2CO[C@H]3CCNC[C@@H]3C2)c1,0.0
c1cnn(CCC[C@@H]2CO[C@@H]3CCNC[C@H]3C2)c1,0.2
c1cnn(CCC[C@@H]2CO[C@H]3CCNC[C@H]3C2)c1,4.4
c1cnn(CCC[C@@H]2CO[C@@H]3CCNC[C@@H]3C2)c1,6.7

C6H7F2NO3 (±0.5 kcal/mol):

isomer,enthalpy above the lowest of these (kcal/mol)
NC(=O)C(=O)CCC(=O)C(F)F,0.0
NC(=O)COC(=O)/C=C/C(F)F,2.5
CC(=O)O/C=N/C(=O)CC(F)F,3.8
COC(=O)C[C@@](O)(C#N)C(F)F,10.7
O=C(C[C@@H]1CO1)O/N=C/C(F)F,73.0

C13H22Si (±0.2 kcal/mol):

isomer,enthalpy above the lowest of these (kcal/mol)
C[Si](C)(C)/C=C/C=C/C=C/C1CCC1,0.0
C[Si](C)(C)/C=C/C=C/C=C\C1CCC1,1.3
C[Si](C)(C)/C=C/C=C\C=C\C1CCC1,1.5
C[Si](C)(C)/C=C/C=C\C=C/C1CCC1,2.9

C9H18ClN (±0.2 kcal/mol):

isomer,enthalpy above the lowest of these (kcal/mol)
CN(C)[C@H]1CC[C@@H](CCl)CC1,0.0
CN(C)[C@H]1CC[C@H](CCl)CC1,0.2

C12H11N (±0.6 kcal/mol):

isomer,enthalpy above the lowest of these (kcal/mol)
C=Cc1ccc2ccc(C)cc2n1,0.0
c1ccc2nc(C3CC3)ccc2c1,8.2
C#Cc1c[nH]c2cc(CC)ccc12,28.4
C#Cc1ccc2c(CC)c[nH]c2c1,29.1

C16H21N3OSi (±0.3 kcal/mol):

isomer,enthalpy above the lowest of these (kcal/mol)
C[Si](C)(COCC/N=C/c1ccnnc1)c1ccccc1,0.0
C[Si](C)(COCC/N=C\c1ccnnc1)c1ccccc1,4.3

C12H21FS (±0.6 kcal/mol):

isomer,enthalpy above the lowest of these (kcal/mol)
CC(C)(F)[C@@H]1CC[C@H]2CSCC[C@@H]2C1,0.0
CC(C)[C@@](C)(F)[C@H]1C[C@@H]2CCS[C@@H]2C1,5.8
CS[C@@H]1CCC[C@@H]2CC[C@@H](F)CC[C@@H]21,12.3
CC(C)(C)[C@@]12CCSC[C@@H]1CC[C@@H]2F,16.4